**Computed enthalpies of isomers (gas phase, 298.15 K)**

C12H21NO (±0.01 eV)

| isomer | ΔH relative to the lowest isomer listed (eV) |
| --- | --- |
| CC(=O)[C@@]1(N)C[C@H]2CC[C@@H](C)C[C@@H]2C1 | 0.121 |
| CC(=O)[C@@]1(N)C[C@H]2CC[C@@H](C)C[C@H]2C1 | 0.052 |
| CC(=O)[C@@]1(N)C[C@@H]2CC[C@@H](C)C[C@H]2C1 | 0.000 |
| CC(=O)[C@@]1(N)C[C@@H]2CC[C@H](C)C[C@H]2C1 | 0.077 |

C16H18N2O2 (±0.04 eV)

| isomer | ΔH relative to the lowest isomer listed (eV) |
| --- | --- |
| C[C@@]1(C(=O)Nc2ccc3cccnc3c2)CCC[C@H]1O | 0.000 |
| OCCc1ccc(O[C@@H]2CCc3cnncc3C2)cc1 | 1.984 |
| Nc1cccc(OC(=O)C2CCc3c[nH]cc3CC2)c1 | 0.448 |
| C[C@@H]1CN[C@H](C#Cc2ccccc2)[C@H](C=O)[C@@H]1NC=O | 2.320 |

C13H17NO2 (±0.03 eV)

| isomer | ΔH relative to the lowest isomer listed (eV) |
| --- | --- |
| O=C(O)N1CCC(Cc2ccccc2)CC1 | 0.000 |
| c1ccc(OC[C@@H]2CCC[C@H]3N[C@H]3O2)cc1 | 2.783 |
| C=C[C@@H](OC(=O)CCN)c1ccc(C)cc1 | 1.354 |
| CC(C)COCOCc1ccc(C#N)cc1 | 1.865 |
| CC(=O)CCC(=O)NCc1ccc(C)cc1 | 0.322 |
| COC(=O)[C@@H]1CCC[C@H](c2ccccc2)N1 | 0.816 |

C8H14OS (±0.009 eV)

| isomer | ΔH relative to the lowest isomer listed (eV) |
| --- | --- |
| C=C[C@@H](C1CCC1)[S@@](C)=O | 0.031 |
| C=C[C@@H](C1CCC1)[S@](C)=O | 0.000 |

C6H10BrNO (±0.018 eV)

| isomer | ΔH relative to the lowest isomer listed (eV) |
| --- | --- |
| N[C@@H]1C[C@@H](Br)CCC1=O | 0.227 |
| C[C@@H]1CCN(Br)C(=O)C1 | 0.850 |
| CC(=O)[C@@H]1CCN(Br)C1 | 1.518 |
| N[C@@H]1CCC(=O)[C@@H](Br)C1 | 0.341 |
| CC[C@@H]1CC(=O)N(Br)C1 | 0.899 |
| CN1CC[C@@H](Br)CC1=O | 0.000 |

C13H20N4O3 (±0.013 eV)

| isomer | ΔH relative to the lowest isomer listed (eV) |
| --- | --- |
| CC(=O)[C@@H](N)[C@@]1(N(C)C(=O)c2ccon2)CCCCN1 | 0.136 |
| CC(=O)[C@@H](N)[C@]1(N(C)C(=O)c2ccon2)CCCCN1 | 0.000 |

C9H14O3 (±0.02 eV)

| isomer | ΔH relative to the lowest isomer listed (eV) |
| --- | --- |
| C#CCCOCOCCC(C)=O | 2.325 |
| C=C[C@@H]1CCC[C@@H](OC(C)=O)O1 | 0.075 |
| O=C(O)[C@@H]1CCC[C@H](C2CC2)O1 | 0.205 |
| CC(=O)[C@@H]1CCC[C@H](C(C)=O)O1 | 0.000 |
| C=C[C@@H]1CCC[C@H](C(=O)OC)O1 | 0.533 |

C7H8 (±0.014 eV)

| isomer | ΔH relative to the lowest isomer listed (eV) |
| --- | --- |
| C#CC=C=CCC | 0.552 |
| C#CCC(=C)C=C | 0.000 |